Calculated conformers of CC(=O)CCc1cccc(C(C)=O)c1 (isolated molecules, atoms numbered as in the SMILES, hydrogens last, ±0.1 kcal/mol):

{"conformer": "1", "shape": "C1-C2-C4-C5 161°; C2-C4-C5-C6 -72°; C4-C5-C6-C7 -85°; C9-C10-C11-C12 -179°", "energy_above_the_lowest_kcal_per_mol": 0.00}
{"conformer": "2", "shape": "C1-C2-C4-C5 160°; C2-C4-C5-C6 -72°; C4-C5-C6-C7 98°; C9-C10-C11-C12 -1°", "energy_above_the_lowest_kcal_per_mol": 0.14}